Bond dissociation enthalpies of CC(=O)CCCCCl (computed, isolated molecules, 298.15 K, machine-learned potential, ±1.9 kJ/mol):

| bond | radicals formed | bond dissociation enthalpy (kJ/mol) |
| --- | --- | --- |
| C-C | C[C]=O + [CH2]CCCCl | 349.6 |
| C-C | [CH2]C(C)=O + [CH2]CCCl | 352.4 |
| C-C | [CH3] + O=[C]CCCCCl | 352.8 |
| C-Cl | [CH2]CCCC(C)=O + [Cl] | 355.2 |
| C-C | [CH2]CCC(C)=O + [CH2]Cl | 371.0 |
| C-C | [CH2]CC(C)=O + [CH2]CCl | 372.7 |
| C-H | CC(=O)[CH]CCCCl + [H] | 383.9 |
| C-H | [CH2]C(=O)CCCCCl + [H] | 401.2 |
| C-H | CC(=O)CCC[CH]Cl + [H] | 405.4 |
| C-H | CC(=O)CC[CH]CCl + [H] | 405.9 |
| C-H | CC(=O)C[CH]CCCl + [H] | 414.4 |